## Bonds broken and formed, computed (gas phase, 298.15 K, bond dissociation enthalpies in kJ/mol, machine-learned potential, ±2 kJ/mol)

CC(NN)c1cscn1 + OO -> Oc1cscn1 + CC(O)NN
Broken: C-C in CC(NN)c1cscn1 419, O-O in OO 210
Formed: C-O in Oc1cscn1 483, C-O in CC(O)NN 398
ΔH = 629 - 881 = -252 kJ/mol

O=C(OCCl)c1cccc(C(F)(F)F)c1 + Br -> O=C(OCBr)c1cccc(C(F)(F)F)c1 + Cl
Broken: C-Cl in O=C(OCCl)c1cccc(C(F)(F)F)c1 337, Br-H in Br 365
Formed: C-Br in O=C(OCBr)c1cccc(C(F)(F)F)c1 283, Cl-H in Cl 431
ΔH = 702 - 714 = -12 kJ/mol

C=C(C)c1cccc(N)c1 + O -> Nc1cccc(O)c1 + C=CC
Broken: C-C in C=C(C)c1cccc(N)c1 470, O-H in O 496
Formed: C-O in Nc1cccc(O)c1 467, C-H in C=CC 450
ΔH = 966 - 917 = 49 kJ/mol